Calculated enthalpies of isomers (gas phase, 298.15 K):

C8H11F3O2 (±0.2 kcal/mol):

isomer	enthalpy above the lowest of these (kcal/mol)
CO[C@H]1C[C@@H](C(F)(F)F)CCC1=O	1.1
CO[C@H]1C[C@H](C(F)(F)F)CCC1=O	0.0

C7H8N2O (±0.2 kcal/mol):

isomer	enthalpy above the lowest of these (kcal/mol)
C/C(=N/O)c1ccncc1	2.6
C/C(=N\O)c1ccncc1	0.0

C16H23N3O3S (±0.3 kcal/mol):

isomer	enthalpy above the lowest of these (kcal/mol)
O=S(=O)(N[C@H]1CCC[C@H]2[C@H]3CNCC[C@@H]3O[C@H]21)c1ccccn1	0.8
O=S(=O)(N[C@H]1CCC[C@H]2[C@H]3CNCC[C@H]3O[C@H]21)c1ccccn1	2.4
O=S(=O)(N[C@H]1CCC[C@H]2[C@H]3CNCC[C@H]3O[C@@H]21)c1ccccn1	0.0
O=S(=O)(N[C@H]1CCC[C@H]2[C@H]3CNCC[C@@H]3O[C@@H]21)c1ccccn1	11.9

C13H24N2OS (±0.3 kcal/mol):

isomer	enthalpy above the lowest of these (kcal/mol)
CN(C)[C@H]1CSC[C@@H](C(=O)NC2CCCC2)C1	0.0
CN(C)[C@H]1CSC[C@H](C(=O)NC2CCCC2)C1	1.0

C9H8O2S (±0.5 kcal/mol):

isomer	enthalpy above the lowest of these (kcal/mol)
COc1ccc(-c2ccco2)s1	13.1
C=CC(=O)CC(=O)c1cccs1	0.0
CC#Cc1ccc(CC(=O)O)s1	6.1

C4H9NSi (±0.3 kcal/mol):

isomer	enthalpy above the lowest of these (kcal/mol)
C#CCC[SiH2]N	22.5
CC[C@H]([SiH3])C#N	11.2
N#CCCC[SiH3]	11.7
CCC[SiH2]C#N	0.0
C#CC[SiH2]CN	45.0
CC[SiH2]CC#N	2.6
CC#C[SiH2]CN	35.8